Conformers of CC(=O)Cc1cc(C2CC2)n[nH]1, calculated (gas phase, atoms numbered as in the SMILES, hydrogens last, from a machine-learned potential, ±0.1 kcal/mol)

{"conformer": "1", "shape": "C1-C2-C4-C5 159°; C2-C4-C5-C6 -155°; C6-C7-C8-C9 142°; hydrogen bond N12-H···O3 2.14 Å", "relative_energy_kcal_per_mol": 0.00}
{"conformer": "2", "shape": "C1-C2-C4-C5 -159°; C2-C4-C5-C6 158°; C6-C7-C8-C9 -34°; hydrogen bond N12-H···O3 2.12 Å", "relative_energy_kcal_per_mol": 0.38}
{"conformer": "3", "shape": "C1-C2-C4-C5 106°; C2-C4-C5-C6 -130°; C6-C7-C8-C9 -140°", "relative_energy_kcal_per_mol": 0.46}